Enthalpies of isomers, computed (gas phase, 298.15 K)

C10H10OS (±2 kJ/mol)

isomer,enthalpy above the lowest of these (kJ/mol)
CSc1cc2ccc(C)cc2o1,0.0
O=C(/C=C/c1ccccc1)CS,27.5
C=Cc1cccc(C(=O)CS)c1,32.8
CCc1ccc(-c2ccco2)s1,39.9
C=CCC(=O)c1cccc(S)c1,40.6
O=C[C@@H]1CCC=C1c1cccs1,50.6
c1coc(CCc2cccs2)c1,52.3
C=C(C)CC(=C=O)c1cccs1,126.5
C=CCC(=C=O)Cc1cccs1,144.2
CSC=C=COc1ccccc1,190.8
C=C(/C=C/c1cccs1)[C@@H]1CO1,199.8
C#CC/C=C(\O)Cc1cccs1,210.8

C10H15FN2O5 (±1.2 kJ/mol)

isomer,enthalpy above the lowest of these (kJ/mol)
COC[C@@](C)(c1nnc(OC)o1)[C@H](F)C(=O)OC,0.0
COC[C@@](C)(c1nnc(OC)o1)[C@@H](F)C(=O)OC,1.4

C11H12O3 (±1 kJ/mol)

isomer,enthalpy above the lowest of these (kJ/mol)
COc1cccc(/C=C/CC(=O)O)c1,0.0
COc1cccc(/C=C\CC(=O)O)c1,2.0

C6H13NO4S2 (±1 kJ/mol)

isomer,enthalpy above the lowest of these (kJ/mol)
NS(=O)(=O)CCO[C@@H]1COC[C@H]1S,0.0
NS(=O)(=O)CCO[C@@H]1COC[C@@H]1S,0.8

C10H18 (±0.8 kJ/mol)

isomer,enthalpy above the lowest of these (kJ/mol)
C[C@@H]1CCCC[C@H]1C1CC1,0.0
C[C@@H]1CCCC[C@@H]1C1CC1,6.4

C13H14O2 (±1 kJ/mol)

isomer,enthalpy above the lowest of these (kJ/mol)
C=Cc1cccc(/C=C/CC(=O)OC)c1,0.0
C=Cc1cccc(/C=C\CC(=O)OC)c1,0.8

C12H12F3NO (±1.1 kJ/mol)

isomer,enthalpy above the lowest of these (kJ/mol)
O/N=C(\CC1CC1)c1ccc(C(F)(F)F)cc1,0.0
O/N=C(/CC1CC1)c1ccc(C(F)(F)F)cc1,6.5

C8H18Si (±0.8 kJ/mol)

isomer,enthalpy above the lowest of these (kJ/mol)
CC/C(C)=C/[Si](C)(C)C,0.0
CC/C(C)=C\[Si](C)(C)C,0.3